**Calculated isomers (isolated molecules, 298.15 K)**

C2H4BrNO (±0.011 eV):

| isomer | relative enthalpy (eV) |
| --- | --- |
| C/[N+]([O-])=C/Br | 2.926 |
| O=NCCBr | 2.900 |
| C[C@H](Br)N=O | 2.834 |
| O/N=C/CBr | 2.236 |
| C/C(Br)=N/O | 2.053 |
| O[C@H]1N[C@@H]1Br | 1.825 |
| N[C@H]1O[C@H]1Br | 1.678 |
| N=C(Br)CO | 0.946 |
| N=C(O)CBr | 0.525 |
| NCC(=O)Br | 0.508 |
| NC(=O)CBr | 0.000 |

C13H16O (±0.03 eV):

| isomer | relative enthalpy (eV) |
| --- | --- |
| c1cc(OCC2CC2)cc(C2CC2)c1 | 1.785 |
| CC#C[C@H](CO)CCc1ccccc1 | 1.311 |
| C=C(C)c1cccc(CCC(C)=O)c1 | 0.000 |

C17H25N5OS (±0.015 eV):

| isomer | relative enthalpy (eV) |
| --- | --- |
| c1nnc(CCCc2c[nH]nc2O[C@H]2CC[C@@H]3CCCC[C@@H]3S2)[nH]1 | 0.223 |
| c1nnc(CCCc2c[nH]nc2O[C@H]2CC[C@@H]3CCCC[C@H]3S2)[nH]1 | 0.155 |
| c1nnc(CCCc2c[nH]nc2O[C@H]2CC[C@H]3CCCC[C@H]3S2)[nH]1 | 0.048 |
| c1nnc(CCCc2c[nH]nc2O[C@H]2CC[C@H]3CCCC[C@@H]3S2)[nH]1 | 0.000 |

C15H16N4O4 (±0.04 eV):

| isomer | relative enthalpy (eV) |
| --- | --- |
| O=C(Nc1nnno1)c1cccc(C(=O)OC2CCCCC2)c1 | 1.205 |
| C=Cc1ccnc([C@H](C(=O)OCCO)c2cc(C)n(C=O)n2)n1 | 0.962 |
| CC(C)(CC(=O)OC(=O)c1ccccc1)NC(=O)c1cnn[nH]1 | 0.000 |